## Calculated bond strengths (gas phase, 298.15 K, some bonds left out, from a machine-learned potential, ±2 kJ/mol)

### C#Cc1cccc(SC)c1

bond: radicals formed | bond dissociation enthalpy (kJ/mol)
C-S: C#Cc1cccc([S])c1 + methyl radical, [CH3] | 285
C-S: C#Cc1c[c]ccc1 + C[S] | 362
C-H: C#Cc1cccc(S[CH2])c1 + hydrogen atom, [H] | 394
C-H: C#Cc1cc[c]c(SC)c1 + hydrogen atom, [H] | 471
C-H: C#Cc1c[c]cc(SC)c1 + hydrogen atom, [H] | 472
C-H: C#Cc1[c]c(SC)ccc1 + hydrogen atom, [H] | 474
C-H: C#Cc1[c]ccc(SC)c1 + hydrogen atom, [H] | 480
C-H: [C]#Cc1cccc(SC)c1 + hydrogen atom, [H] | 546
C-C: [C]#C + CSc1c[c]ccc1 | 584

### CC(=O)Oc1cc(Cl)nc(C(=O)O)n1

C-O: acetyl radical, C[C]=O + [O]c1cc(Cl)nc(C(=O)O)n1 | 366
C-Cl: CC(=O)Oc1c[c]nc(C(=O)O)n1 + chlorine atom, [Cl] | 389
C-C: methyl radical, [CH3] + O=[C]Oc1cc(Cl)nc(C(=O)O)n1 | 394
C-H: [CH2]C(=O)Oc1cc(Cl)nc(C(=O)O)n1 + hydrogen atom, [H] | 412
C-C: CC(=O)Oc1cc(Cl)n[c]n1 + O=[C]O | 413
C-O: CC([O])=O + O=C(O)c1n[c]cc(Cl)n1 | 415
C-O: CC(=O)Oc1cc(Cl)nc([C]=O)n1 + hydroxyl radical, [OH] | 459
O-H: CC(=O)Oc1cc(Cl)nc(C([O])=O)n1 + hydrogen atom, [H] | 463
C-H: CC(=O)Oc1[c]c(Cl)nc(C(=O)O)n1 + hydrogen atom, [H] | 485

### COP(C)(=O)OCOC(C)=O

C-O: [CH2]OP(C)(=O)OC + CC([O])=O | 381
C-O: methyl radical, [CH3] + CC(=O)OCOP(C)([O])=O | 385
C-O: COP(C)([O])=O + [CH2]OC(C)=O | 394
C-C: COP(C)(=O)OCO[C]=O + methyl radical, [CH3] | 398
C-P: CO[P](=O)OCOC(C)=O + methyl radical, [CH3] | 400
C-O: COP(C)(=O)OC[O] + acetyl radical, C[C]=O | 400
C-H: [CH2]C(=O)OCOP(C)(=O)OC + hydrogen atom, [H] | 412
C-H: [CH2]OP(C)(=O)OCOC(C)=O + hydrogen atom, [H] | 419
C-H: COP(C)(=O)O[CH]OC(C)=O + hydrogen atom, [H] | 423
C-H: [CH2]P(=O)(OC)OCOC(C)=O + hydrogen atom, [H] | 435
O-P: CO[P](C)=O + CC(=O)OC[O] | 453
O-P: methoxy radical, C[O] + CC(=O)OCO[P](C)=O | 464

### CN=C(Br)Cc1ccc([N+](=O)[O-])cc1

C-Br: CN=[C]Cc1ccc([N+](=O)[O-])cc1 + bromine atom, [Br] | 306
C-C: CN=[C]Br + [CH2]c1ccc([N+](=O)[O-])cc1 | 329
C-N: methyl radical, [CH3] + [N]=C(Br)Cc1ccc([N+](=O)[O-])cc1 | 331
C-H: CN=C(Br)[CH]c1ccc([N+](=O)[O-])cc1 + hydrogen atom, [H] | 351
C-H: [CH2]N=C(Br)Cc1ccc([N+](=O)[O-])cc1 + hydrogen atom, [H] | 374
C-C: [CH2]C(Br)=NC + O=[N+]([O-])c1cc[c]cc1 | 398
C-H: CN=C(Br)Cc1[c]cc([N+](=O)[O-])cc1 + hydrogen atom, [H] | 476
C-H: CN=C(Br)Cc1c[c]c([N+](=O)[O-])cc1 + hydrogen atom, [H] | 484

### OC1CCOCC1

C-H: O[C]1CCOCC1 + hydrogen atom, [H] | 394
C-O: hydroxyl radical, [OH] + [CH]1CCOCC1 | 401
C-H: OC1C[CH]OCC1 + hydrogen atom, [H] | 402
C-H: OC1[CH]COCC1 + hydrogen atom, [H] | 423
O-H: [O]C1CCOCC1 + hydrogen atom, [H] | 443

### O=[N+]([O-])c1cc2cccc(O)c2[nH]1

C-N: O=[N+][O-] + Oc1cccc2c[c][nH]c12 | 331
O-H: [O]c1cccc2cc([N+](=O)[O-])[nH]c12 + hydrogen atom, [H] | 343
N-H: O=[N+]([O-])C1=Cc2cccc(O)c2[N]1 + hydrogen atom, [H] | 374
C-O: O=[N+]([O-])c1cc2ccc[c]c2[nH]1 + hydroxyl radical, [OH] | 471
C-H: O=[N+]([O-])c1cc2c[c]cc(O)c2[nH]1 + hydrogen atom, [H] | 474
C-H: O=[N+]([O-])c1cc2cc[c]c(O)c2[nH]1 + hydrogen atom, [H] | 477
C-H: O=[N+]([O-])c1cc2[c]ccc(O)c2[nH]1 + hydrogen atom, [H] | 480
C-H: O=[N+]([O-])c1[c]c2cccc(O)c2[nH]1 + hydrogen atom, [H] | 511